# Computed geometry (isolated molecules, Å, at the energy minimum)

18
C6H8N2O2
C -1.0354 2.8106 0.9013
H -2.5197 3.3245 -0.4484
H -2.2613 4.4351 0.8515
C 0.5324 -0.4753 -0.2275
C 1.7137 -2.4206 -0.5940
C 0.8639 -3.5902 -0.3956
H 1.2724 -4.5851 -0.5121
N 1.4926 -1.2298 0.1440
C 0.2405 0.7513 0.4964
H 0.0077 -3.4889 0.2595
H 0.8584 1.0035 1.3483
H -1.3875 1.3212 -0.7134
N -2.0666 3.5535 0.4143
O -0.4029 3.1367 1.8871
O 0.7892 -2.8171 -1.6045
C -0.7609 1.5629 0.1378
H 2.7535 -2.5641 -0.8571
H -0.0900 -0.7282 -1.0877

Structure: NC(=O)/C=C/C=N/[C@H]1CO1

18
C6H8N2O2
C 0.8854 1.3219 -1.8726
H -2.3046 -3.3916 1.8500
C 0.0798 -0.1795 0.7049
H 0.2357 1.8028 1.5112
O 0.7143 0.1458 -2.1370
H 1.4291 3.1861 -2.6083
C 0.3481 1.2509 0.5863
N -0.3057 -0.6094 1.8471
H 0.2093 -0.8241 -0.1580
C -1.8078 -2.5546 1.3775
H -0.2003 -2.4269 2.8754
C -0.5937 -1.9933 1.9652
N 1.2620 2.2230 -2.8212
C 0.7031 1.9193 -0.5222
H 0.8674 2.9867 -0.4395
H 1.4158 1.8885 -3.7543
H -2.4221 -1.9025 0.7691
O -0.5158 -2.8431 0.8263

Structure: NC(=O)/C=C\C=N\[C@H]1CO1